# Bonds broken and formed, computed (isolated molecules, 298.15 K, bond dissociation enthalpies in kcal/mol, machine-learned potential, ±0.5 kcal/mol)

OCc1ccc(Br)cn1 + Cl → OC(Cl)c1ccc(Br)cn1 + [H][H]
Broken: C-H in OCc1ccc(Br)cn1 79.2, Cl-H in Cl 103.0
Formed: C-Cl in OC(Cl)c1ccc(Br)cn1 67.2, H-H in [H][H] 104.1
ΔH = 182.2 - 171.3 = 10.9 kcal/mol